**Geometry (computed, gas phase, Å, at the energy minimum)**

NCCCCC1CC1, C7H15N:

23
NCCCCC1CC1
C 0.4339 -0.2505 -0.1759
C 0.8314 -1.2605 -2.4682
C 0.0398 0.7278 2.1170
H 1.3004 -0.3314 -2.7976
H -0.4227 -1.3822 -4.0734
C -0.1848 -0.9535 -1.3754
H -0.1243 -2.8149 -3.3807
H 1.2394 -0.8690 0.2315
H -0.9834 -0.3328 -1.7932
H 1.0905 2.6475 2.5500
N 0.3075 -1.9399 -3.6493
H -1.3719 0.6809 0.5287
H -0.6184 1.5889 4.0621
H 1.6306 -1.8785 -2.0546
H 0.8234 0.1688 2.6130
H -0.1502 2.7432 1.2214
H -1.0526 -0.8881 1.2406
C -0.5752 0.0445 0.9259
H -0.6540 -1.8876 -1.0508
H -1.8543 1.6941 2.7298
C -0.8140 1.5879 3.0008
H 0.8983 0.6859 -0.4969
C 0.2106 2.2194 2.0952

Rotational constants (GHz): 8.199, 0.621, 0.607

NCCCCC1CCC1, C8H17N:

26
NCCCCC1CCC1
H -3.1351 -2.1161 -1.0334
H 1.1357 -0.0640 -1.1836
H 2.3231 4.0752 0.4644
C -0.7542 -2.2133 0.9635
C 0.6701 0.4002 -0.3088
H 2.9082 1.7486 -1.2037
C -1.1089 -1.3942 -0.3006
H 0.5078 2.3577 0.5642
H -1.2857 0.5479 -1.1912
H -0.8495 -1.5902 1.8549
H 3.6746 3.8359 -0.3974
C -0.8205 0.0898 -0.3131
H 1.1319 -0.0633 0.5684
N 2.6838 3.6359 -0.3729
H -3.1344 -1.1692 0.4681
C 2.4539 2.1930 -0.3162
C -2.5670 -1.8784 -0.1364
C 0.9669 1.8922 -0.3141
H -2.6173 -3.3425 1.5962
H -0.6621 -1.8707 -1.1775
C -2.0357 -3.0422 0.7278
H -1.8275 -3.9205 0.1186
H 2.9176 1.7122 0.5543
H 0.5142 2.3627 -1.1894
H -1.2899 0.5488 0.5634
H 0.2000 -2.7353 0.9942

Rotational constants (GHz): 6.156, 0.494, 0.476

NCCCCOS(=O)(=O)O, C4H11NO4S:

21
NCCCCOS(=O)(=O)O
S 1.6641 1.6627 0.7192
H -1.2596 -1.7100 -1.6514
C -1.9117 -0.2193 -0.3212
O 0.7876 1.9398 -0.5242
H -2.6369 0.0888 -1.0731
C 0.2601 -1.6542 -0.1453
H 0.5976 -2.5570 -0.6581
H -0.1931 -1.9873 0.7917
N -1.4804 0.9991 0.3850
H -0.1814 1.7104 -0.2635
H -0.2776 -0.2650 -1.7162
H 2.2653 -1.4929 0.6345
O 1.2137 0.1913 1.1035
H 1.9415 -0.4330 -0.7428
H -2.2768 1.5921 0.5770
C 1.5143 -0.8642 0.1615
O 1.2325 2.4392 1.8226
H -2.4217 -0.9110 0.3553
O 3.0136 1.6585 0.2935
H -1.0717 0.7637 1.2831
C -0.7793 -0.9517 -1.0311

Rotational constants (GHz): 1.937, 0.900, 0.733

NCCCCc1ccc(F)cc1, C10H14FN:

26
NCCCCc1ccc(F)cc1
H 0.9552 -1.5833 -1.4398
H -1.8353 -0.0679 -1.6893
C -1.9263 2.1799 1.4499
H 3.2444 0.3153 -1.7990
H 0.9991 0.0366 -0.7674
H 3.0832 -0.5566 0.4729
C -1.5200 0.8546 1.5441
H -2.5666 2.3036 -1.8759
F -2.6905 3.9499 0.1076
C 1.2654 -1.0051 -0.5663
H -1.9654 2.8259 2.3142
N 3.4336 -0.6667 -1.6439
C 0.5278 -1.4916 0.6718
H 3.0446 -2.1573 -0.2550
H -1.2342 0.4579 2.5100
C -1.8598 0.5588 -0.8076
C -1.4799 0.0248 0.4223
C -2.2930 2.6690 0.2092
H 0.8503 -0.9126 1.5417
H -1.4564 -1.8585 1.4184
C 2.7716 -1.1134 -0.4200
C -2.2696 1.8834 -0.9267
H 0.7995 -2.5317 0.8688
C -0.9950 -1.3943 0.5450
H 4.4368 -0.7561 -1.5579
H -1.3197 -1.9649 -0.3273

Rotational constants (GHz): 1.603, 0.416, 0.377

NCCCOc1ccccc1, C9H13NO:

24
NCCCOc1ccccc1
H -2.3798 1.2216 2.2149
C 1.8044 -0.5992 0.5433
H -2.3622 3.3707 -0.6220
H -2.8272 -0.2543 1.3532
H -3.7357 1.7959 0.2928
C 0.7061 -0.8254 -0.2818
C -2.2315 0.6579 1.2927
H -0.4813 -0.3424 2.0550
C 3.2232 -1.7691 -1.0307
H 2.2284 -2.5318 -2.7775
H -2.6976 0.8777 -0.7904
C 2.1157 -1.9910 -1.8484
H 4.1979 -2.1334 -1.3199
C 0.8656 -1.5243 -1.4804
H 1.7021 -0.0627 1.4733
C -0.7671 0.2925 1.2124
C -2.7046 1.4938 0.1126
N -1.8962 2.7082 -0.0175
C 3.0578 -1.0756 0.1577
O -0.5584 -0.4054 -0.0088
H 3.9070 -0.8960 0.8021
H -0.1468 1.1923 1.2368
H -1.0165 2.4906 -0.4680
H -0.0029 -1.6903 -2.1013

Rotational constants (GHz): 2.817, 0.515, 0.492

NCCCc1ccc(F)cc1, C9H12FN:

23
NCCCc1ccc(F)cc1
C 2.3988 0.3139 -1.6447
C 1.1669 -0.6654 0.6498
H -2.9892 -0.1746 -0.5382
H 0.6816 -1.0392 1.5418
H -3.0286 -0.2133 2.0047
H 0.5265 -0.0520 -2.6114
H -1.8964 0.5671 2.8619
C 0.4395 -0.6006 -0.5386
C 2.4943 -0.2519 0.7063
C 3.0836 0.2309 -0.4465
H 2.8996 0.6914 -2.5237
C -1.8048 0.9488 0.8521
H -0.7816 1.3169 0.9368
H -1.2119 -1.5247 -1.5216
C 1.0734 -0.1052 -1.6784
N -2.0571 0.0710 1.9960
H -1.2080 -1.7115 0.2274
F 4.3683 0.6297 -0.4039
C -1.0070 -1.0104 -0.5811
H -1.7950 0.8732 -1.2833
H -2.4614 1.8252 0.8269
H 3.0676 -0.3024 1.6201
C -1.9591 0.1831 -0.4525

Rotational constants (GHz): 2.387, 0.584, 0.522